**Bonds broken and formed, calculated (isolated molecules, 298.15 K, bond dissociation enthalpies in kcal/mol, ±0.6 kcal/mol)**

CC(=O)C1CCN(C(C)C)C(=O)C1 + chlorine (ClCl) -> CC(C)Cl + CC(=O)C1CCN(Cl)C(=O)C1: ΔH 1.3 kcal/mol
  broken: C-N in CC(=O)C1CCN(C(C)C)C(=O)C1 91.5, Cl-Cl in chlorine (ClCl) 57.8
  formed: C-Cl in CC(C)Cl 85.3, N-Cl in CC(=O)C1CCN(Cl)C(=O)C1 62.7